Geometry and vibrations of O[C@H]1C[C@@H]1/C=C\c1ccco1, C9H10O2 (computed, gas phase, Å, at the energy minimum)

21
O[C@H]1C[C@@H]1/C=C\c1ccco1 C9H10O2
C 2.409 1.294 0.706
H 1.542 1.562 2.719
H 1.277 -0.875 1.977
C -2.844 -1.381 -1.912
C 0.664 -0.523 1.153
C -2.274 -0.155 -1.988
H -2.340 -3.065 -0.504
H -3.646 -1.749 -2.526
C -2.163 -2.065 -0.860
O 2.853 2.163 -0.294
C 0.971 0.832 0.680
C 1.460 1.865 1.686
H 3.148 0.587 1.065
H 2.969 1.653 -1.098
H -0.336 -2.349 1.167
C -0.266 -1.378 0.693
H 0.384 1.224 -0.134
C -1.225 -1.202 -0.372
O -1.286 -0.025 -1.061
H 1.149 2.884 1.514
H -2.444 0.702 -2.612

Harmonic vibrations (cm^-1): 34, 45, 103, 145, 218, 258, 298, 312, 413, 430, 512, 587, 605, 675, 731, 743, 763, 819, 834, 874, 878, 900, 913, 942, 955, 982, 1033, 1048, 1085, 1104, 1110, 1132, 1186, 1191, 1228, 1241, 1263, 1305, 1317, 1319, 1421, 1429, 1447, 1497, 1540, 1605, 1702, 3133, 3139, 3151, 3180, 3230, 3250, 3258, 3270, 3293, 3835
Zero-point energy: 4.644 eV
Entropy at 298.15 K (vibrations below 60 cm^-1 counted as 60): 415.7 J/(mol K)
Rotational constants (GHz): 2.657, 0.555, 0.492